## Calculated enthalpies of isomers (isolated molecules, 298.15 K)

### C13H15NO2 (±0.011 eV)

{"isomer": "C=C(C)[C@@H]1CC[C@@H]1c1ccc([N+](=O)[O-])cc1", "enthalpy_above_the_lowest_of_these_ev": 0.081}
{"isomer": "C=C(C)[C@@H]1CC[C@H]1c1ccc([N+](=O)[O-])cc1", "enthalpy_above_the_lowest_of_these_ev": 0.000}

### C10H12O4 (±0.01 eV)

{"isomer": "O=C(O)C\\C=C/C=C/C=C\\CC(=O)O", "enthalpy_above_the_lowest_of_these_ev": 0.094}
{"isomer": "O=C(O)C/C=C/C=C\\C=C\\CC(=O)O", "enthalpy_above_the_lowest_of_these_ev": 0.067}
{"isomer": "O=C(O)C\\C=C/C=C/C=C/CC(=O)O", "enthalpy_above_the_lowest_of_these_ev": 0.045}
{"isomer": "O=C(O)C/C=C/C=C/C=C/CC(=O)O", "enthalpy_above_the_lowest_of_these_ev": 0.000}

### C7H12O3S (±0.02 eV)

{"isomer": "CSCOC(=O)[C@@H](O)C1CC1", "enthalpy_above_the_lowest_of_these_ev": 1.106}
{"isomer": "CS[C@@H](O)C(=O)OCC1CC1", "enthalpy_above_the_lowest_of_these_ev": 1.057}
{"isomer": "COC(=O)[C@@H]1CS[C@H](OC)C1", "enthalpy_above_the_lowest_of_these_ev": 0.402}
{"isomer": "CO[C@@H]1CCC[C@@H](C(=O)O)S1", "enthalpy_above_the_lowest_of_these_ev": 0.000}

### C12H13ClO2 (±0.011 eV)

{"isomer": "O=C1OC[C@@H](Cc2ccccc2)[C@H]1CCl", "enthalpy_above_the_lowest_of_these_ev": 0.109}
{"isomer": "O=C1OC[C@@H](Cc2ccccc2)[C@@H]1CCl", "enthalpy_above_the_lowest_of_these_ev": 0.000}

### C18H32N5P (±0.015 eV)

{"isomer": "CP(C)[C@@]1([C@@H](CC[C@@H]2CCCN2)Cc2cnnnc2)CCCCN1", "enthalpy_above_the_lowest_of_these_ev": 0.179}
{"isomer": "CP(C)[C@@]1([C@@H](CC[C@H]2CCCN2)Cc2cnnnc2)CCCCN1", "enthalpy_above_the_lowest_of_these_ev": 0.059}
{"isomer": "CP(C)[C@@]1([C@H](CC[C@@H]2CCCN2)Cc2cnnnc2)CCCCN1", "enthalpy_above_the_lowest_of_these_ev": 0.044}
{"isomer": "CP(C)[C@@]1([C@H](CC[C@H]2CCCN2)Cc2cnnnc2)CCCCN1", "enthalpy_above_the_lowest_of_these_ev": 0.000}

### C8H12O4S (±0.01 eV)

{"isomer": "CC(=O)CC(=O)/C=C\\CS(C)(=O)=O", "enthalpy_above_the_lowest_of_these_ev": 0.034}
{"isomer": "CC(=O)CC(=O)/C=C/CS(C)(=O)=O", "enthalpy_above_the_lowest_of_these_ev": 0.000}

### C14H18FNO2 (±0.012 eV)

{"isomer": "CC(=O)[C@@]1(F)CCC[C@H]([C@@H](O)c2cccnc2)C1", "enthalpy_above_the_lowest_of_these_ev": 0.091}
{"isomer": "CC(=O)[C@@]1(F)CCC[C@H]([C@H](O)c2cccnc2)C1", "enthalpy_above_the_lowest_of_these_ev": 0.054}
{"isomer": "CC(=O)[C@@]1(F)CCC[C@@H]([C@@H](O)c2cccnc2)C1", "enthalpy_above_the_lowest_of_these_ev": 0.019}
{"isomer": "CC(=O)[C@@]1(F)CCC[C@@H]([C@H](O)c2cccnc2)C1", "enthalpy_above_the_lowest_of_these_ev": 0.000}

### C11H11N (±0.01 eV)

{"isomer": "C#CC[N@@]1C[C@H]1c1ccccc1", "enthalpy_above_the_lowest_of_these_ev": 0.158}
{"isomer": "C#CC[N@@]1C[C@@H]1c1ccccc1", "enthalpy_above_the_lowest_of_these_ev": 0.000}